Computed reaction enthalpies from bond strengths (gas phase, 298.15 K, bond dissociation enthalpies in kJ/mol, ±2 kJ/mol):

N#CCC(C#N)CC(F)(F)F + Cl → FC(F)(F)CCl + N#CCCC#N
Broken: C-C in N#CCC(C#N)CC(F)(F)F 347.0, Cl-H in Cl 431.1
Formed: C-Cl in FC(F)(F)CCl 345.5, C-H in N#CCCC#N 395.6
ΔH = 778.1 - 741.1 = 37.0 kJ/mol